## Bond dissociation enthalpies, computed (gas phase, 298.15 K, from a machine-learned potential, ±0.5 kcal/mol)

### O=[N+]([O-])c1cc(Cl)n[nH]1

bond	radicals formed	bond dissociation enthalpy (kcal/mol)
C-H	O=[N+]([O-])c1[c]c(Cl)n[nH]1 + hydrogen atom ([H])	123.9
N-H	O=[N+]([O-])C1=CC(Cl)=N[N]1 + hydrogen atom ([H])	108.3
C-Cl	O=[N+]([O-])c1c[c]n[nH]1 + chlorine atom ([Cl])	99.3
C-N	O=[N+][O-] + Clc1c[c][nH]n1	74.9

### O=[N+]([O-])c1cc([N+](=O)[O-])[nH]n1

bond	radicals formed	bond dissociation enthalpy (kcal/mol)
C-H	O=[N+]([O-])c1[c]c([N+](=O)[O-])[nH]n1 + hydrogen atom ([H])	125.1
N-H	O=[N+]([O-])C1=CC([N+](=O)[O-])=N[N]1 + hydrogen atom ([H])	117.1
C-N	O=[N+]([O-])c1c[c][nH]n1 + O=[N+][O-]	73.5
C-N	O=[N+][O-] + O=[N+]([O-])c1c[c]n[nH]1	71.7

### OCc1cc(Br)[nH]n1

bond	radicals formed	bond dissociation enthalpy (kcal/mol)
C-H	OCc1[c]c(Br)[nH]n1 + hydrogen atom ([H])	121.8
O-H	[O]Cc1cc(Br)[nH]n1 + hydrogen atom ([H])	105.8
C-C	[CH2]O + Brc1c[c]n[nH]1	105.1
N-H	OCC1=N[N]C(Br)=C1 + hydrogen atom ([H])	103.1
C-Br	OCc1c[c][nH]n1 + bromine atom ([Br])	85.7
C-O	hydroxyl radical ([OH]) + [CH2]c1cc(Br)[nH]n1	83.6
C-H	O[CH]c1cc(Br)[nH]n1 + hydrogen atom ([H])	83.1

### OCc1cc(Br)n[nH]1

bond	radicals formed	bond dissociation enthalpy (kcal/mol)
C-H	OCc1[c]c(Br)n[nH]1 + hydrogen atom ([H])	121.9
C-C	[CH2]O + Brc1c[c][nH]n1	107.1
O-H	[O]Cc1cc(Br)n[nH]1 + hydrogen atom ([H])	105.6
N-H	OCC1=CC(Br)=N[N]1 + hydrogen atom ([H])	104.0
C-Br	OCc1c[c]n[nH]1 + bromine atom ([Br])	84.8
C-H	O[CH]c1cc(Br)n[nH]1 + hydrogen atom ([H])	84.4
C-O	hydroxyl radical ([OH]) + [CH2]c1cc(Br)n[nH]1	81.6

### OCc1cc(Cc2ccccc2)n[nH]1

bond	radicals formed	bond dissociation enthalpy (kcal/mol)
C-H	OCc1[c]c(Cc2ccccc2)n[nH]1 + hydrogen atom ([H])	120.5
C-H	OCc1cc(Cc2cc[c]cc2)n[nH]1 + hydrogen atom ([H])	112.8
C-H	OCc1cc(Cc2[c]cccc2)n[nH]1 + hydrogen atom ([H])	112.6
C-H	OCc1cc(Cc2c[c]ccc2)n[nH]1 + hydrogen atom ([H])	112.4
C-C	[CH2]O + [c]1cc(Cc2ccccc2)n[nH]1	106.8
O-H	[O]Cc1cc(Cc2ccccc2)n[nH]1 + hydrogen atom ([H])	105.4
N-H	OCC1=CC(Cc2ccccc2)=N[N]1 + hydrogen atom ([H])	104.5
C-C	OCc1c[c]n[nH]1 + benzyl radical ([CH2]c1ccccc1)	96.8
C-C	[CH2]c1cc(CO)[nH]n1 + phenyl radical ([c]1ccccc1)	92.9
C-H	O[CH]c1cc(Cc2ccccc2)n[nH]1 + hydrogen atom ([H])	84.6
C-H	OCc1cc([CH]c2ccccc2)n[nH]1 + hydrogen atom ([H])	81.9
C-O	hydroxyl radical ([OH]) + [CH2]c1cc(Cc2ccccc2)n[nH]1	81.5

### OCc1cc(Cl)[nH]n1

bond	radicals formed	bond dissociation enthalpy (kcal/mol)
C-H	OCc1[c]c(Cl)[nH]n1 + hydrogen atom ([H])	121.9
O-H	[O]Cc1cc(Cl)[nH]n1 + hydrogen atom ([H])	105.8
C-C	[CH2]O + Clc1c[c]n[nH]1	105.2
N-H	OCC1=N[N]C(Cl)=C1 + hydrogen atom ([H])	102.6
C-Cl	OCc1c[c][nH]n1 + chlorine atom ([Cl])	100.4
C-O	hydroxyl radical ([OH]) + [CH2]c1cc(Cl)[nH]n1	83.6
C-H	O[CH]c1cc(Cl)[nH]n1 + hydrogen atom ([H])	83.1

### OCc1cc(F)[nH]n1

bond	radicals formed	bond dissociation enthalpy (kcal/mol)
C-F	OCc1c[c][nH]n1 + fluorine atom ([F])	128.1
C-H	OCc1[c]c(F)[nH]n1 + hydrogen atom ([H])	122.2
O-H	[O]Cc1cc(F)[nH]n1 + hydrogen atom ([H])	106.0
C-C	[CH2]O + Fc1c[c]n[nH]1	105.1
N-H	OCC1=N[N]C(F)=C1 + hydrogen atom ([H])	100.5
C-O	hydroxyl radical ([OH]) + [CH2]c1cc(F)[nH]n1	83.6
C-H	O[CH]c1cc(F)[nH]n1 + hydrogen atom ([H])	83.1

### OCc1cc(S)[nH]n1

bond	radicals formed	bond dissociation enthalpy (kcal/mol)
C-H	OCc1[c]c(S)[nH]n1 + hydrogen atom ([H])	121.3
O-H	[O]Cc1cc(S)[nH]n1 + hydrogen atom ([H])	105.9
C-C	[CH2]O + Sc1c[c]n[nH]1	105.0
N-H	OCC1=N[N]C(S)=C1 + hydrogen atom ([H])	97.7
C-S	OCc1c[c][nH]n1 + sulfanyl radical ([SH])	94.1
C-O	hydroxyl radical ([OH]) + [CH2]c1cc(S)[nH]n1	83.7
C-H	O[CH]c1cc(S)[nH]n1 + hydrogen atom ([H])	83.2
S-H	OCc1cc([S])[nH]n1 + hydrogen atom ([H])	76.5